**Calculated deprotonation enthalpies (isolated molecules, 298.15 K, machine-learned potential, ±2 kJ/mol)**

CC(=O)c1ccc2cc(C(C)C)oc2c1:

ion formed	atom	deprotonation enthalpy (kJ/mol)
[CH2-]C(=O)c1ccc2cc(C(C)C)oc2c1	C	1519.3

Nc1c[nH]c2cc(C(F)(F)F)ccc12:

ion formed	atom	deprotonation enthalpy (kJ/mol)
Nc1c[n-]c2cc(C(F)(F)F)ccc12	N	1430.4
[NH-]c1c[nH]c2cc(C(F)(F)F)ccc12	N	1530.0

CC(=O)NCCCCCS(C)(=O)=O:

ion formed	atom	deprotonation enthalpy (kJ/mol)
CC(=O)[N-]CCCCCS(C)(=O)=O	N	1448.8
[CH2-]S(=O)(=O)CCCCCNC(C)=O	C	1490.5
CC(=O)NCCCC[CH-]S(C)(=O)=O	C	1500.9
[CH2-]C(=O)NCCCCCS(C)(=O)=O	C	1556.6